Geometry, computed (isolated molecules, Å, at the energy minimum):

42
C13H24BrF2NSi
H 0.534 -4.377 0.370
Si 0.731 -2.370 -1.071
H -1.868 2.206 -1.574
C -0.457 0.954 -0.541
H 0.800 0.881 2.676
H 1.572 1.284 1.160
C 0.375 2.869 2.019
C 0.046 -3.135 -2.634
H 0.112 4.789 1.136
C 2.146 -1.223 -1.490
C -1.084 3.430 -0.015
H -0.250 -2.381 -3.365
H 1.209 3.258 2.606
H -1.403 4.325 -0.551
H 2.115 -4.290 -0.413
C 0.172 3.754 0.794
Br -3.154 -0.039 -0.913
N -0.294 -0.776 1.033
F -0.456 -2.638 2.305
H -1.507 -2.130 -0.077
H -1.065 -0.390 -2.170
C -0.844 -1.345 2.185
C -0.471 0.693 0.964
H 2.982 -1.800 -1.890
H -0.828 -3.752 -2.420
C -1.202 -0.255 -1.101
C 1.338 -3.702 0.079
H -1.902 3.179 0.666
C -0.701 -1.415 -0.254
H 0.794 -3.773 -3.107
H -0.198 2.669 -1.803
H 1.873 -0.480 -2.242
H -0.551 -0.796 3.077
H -0.512 2.948 2.655
C -0.917 2.326 -1.056
H 2.501 -0.699 -0.601
H -1.448 0.976 1.375
H 1.757 -3.275 0.989
H 1.051 3.696 0.144
F -2.220 -1.391 2.176
H 0.582 0.799 -0.848
C 0.643 1.398 1.726
SMILES: C[Si](C)(C)[C@@H]1[C@@H](Br)[C@H]2CCCCC[C@@H]2N1C(F)F

42
C13H24BrF2NSi
C -0.360 1.294 -0.117
C -0.117 1.001 -2.686
C -0.145 -1.804 -1.668
H 0.646 -1.428 -5.052
H -2.878 -0.018 2.511
H -1.474 2.945 3.753
C 0.239 0.570 1.075
H 1.398 1.220 -1.222
H -0.268 3.324 2.532
Br -2.290 0.945 -0.285
C 1.145 -1.702 1.243
C 0.432 -2.127 -3.045
H -0.294 2.374 -0.040
H 1.285 -2.625 0.686
H -1.758 -1.294 2.995
N 0.350 -0.800 0.543
C 0.664 -0.757 -0.909
F 2.404 -1.210 1.533
H -1.189 -1.493 -1.734
H 1.726 -0.981 -1.064
H -0.898 -1.035 -4.328
H 1.736 0.309 -3.575
H -2.323 -0.121 4.187
C 0.426 0.719 -1.295
C -2.024 -0.249 3.144
H -1.163 0.699 -2.749
C -1.105 2.663 2.765
H 1.077 -0.341 4.204
H -1.902 2.850 2.045
H 1.246 1.013 1.178
H 1.607 1.305 3.863
F 0.606 -1.995 2.454
C 0.738 0.687 4.095
H 0.020 -3.079 -3.384
C 0.667 0.326 -3.813
H 0.566 0.929 -4.717
H 1.512 -2.281 -2.943
H 0.345 1.019 5.057
C 0.177 -1.085 -4.128
Si -0.578 0.867 2.782
H -0.105 2.084 -2.824
H -0.139 -2.716 -1.066
SMILES: C[Si](C)(C)[C@@H]1[C@H](Br)[C@@H]2CCCCC[C@@H]2N1C(F)F

24
C10H10F2O2
C 0.285 -0.960 -0.124
H 2.088 -0.283 -1.060
C 0.307 2.193 0.143
H 1.502 0.113 1.280
H -1.107 2.739 2.377
C 0.453 -0.128 1.121
C -0.839 -1.775 -0.266
C -0.348 1.171 1.048
O -0.534 3.216 -0.117
H -0.047 3.839 -0.672
F -1.237 0.942 3.213
H 1.769 -1.640 -3.099
C -0.088 -2.489 -2.439
C 1.034 -1.680 -2.307
O 1.426 2.141 -0.285
F 0.642 2.037 3.009
C 1.219 -0.919 -1.157
C -0.556 1.801 2.414
H -1.899 -3.167 -1.505
C -1.027 -2.535 -1.414
H -0.230 -3.081 -3.332
H -1.567 -1.823 0.536
H -1.348 0.982 0.652
H 0.104 -0.695 1.983
SMILES: O=C(O)[C@@H](Cc1ccccc1)C(F)F

33
C14H13N5O
C 0.889 -1.098 -1.711
H -0.073 -1.028 -1.206
C 1.713 0.275 0.270
C -5.508 2.426 2.419
C -4.301 1.916 2.167
H 2.512 0.947 0.589
C 0.079 2.209 0.190
C 2.966 -2.171 -1.296
N -1.104 2.771 0.404
H -6.198 1.931 3.087
H 1.824 0.877 -1.794
N 3.841 -3.136 -1.059
C -0.637 0.220 1.216
H 0.824 2.827 -0.300
C -3.375 2.631 1.251
N 3.385 -4.389 -0.970
H 4.042 -0.384 -0.713
N 2.109 -4.675 -1.117
C 1.605 -2.392 -1.458
H 0.187 -4.036 -1.466
C -2.010 2.012 1.026
C 1.912 -0.044 -1.219
C 3.289 -0.711 -1.429
N -1.831 0.763 1.457
O -3.670 3.663 0.691
H 1.821 -0.644 0.853
H -3.962 0.993 2.611
C 1.211 -3.703 -1.362
H -0.490 -0.798 1.563
C 0.384 0.900 0.567
H 3.677 -0.518 -2.431
H 0.702 -0.985 -2.781
H -5.815 3.353 1.953
SMILES: C=CC(=O)c1ncc(C[C@@H]2Cc3cnnnc3C2)cn1

35
C13H15FN4O2
N 1.457 1.171 1.327
F -1.823 1.627 -3.469
C -1.734 -0.293 0.139
C -0.587 0.513 -1.819
C 2.585 -2.419 -0.348
O -0.403 -0.161 3.044
C 1.349 -1.764 -0.949
H 2.893 0.368 -1.586
H 0.306 0.657 -2.411
C 1.675 0.487 0.207
H 0.574 -2.515 -1.101
C 0.753 -0.682 -0.044
H 0.545 -1.131 0.928
H 1.569 -1.358 -1.939
C -1.792 0.994 -2.284
H -4.962 0.074 -0.104
H -2.326 -0.632 3.243
H -2.025 0.839 2.260
N 3.406 1.985 -0.425
N -4.098 0.043 0.410
H -3.896 1.245 -2.001
C -2.955 0.193 -0.363
C -0.556 -0.146 -0.585
H -4.046 -0.740 1.042
C 2.679 0.911 -0.674
O -1.777 -0.981 1.330
H 2.353 -2.850 0.626
H 0.173 0.437 2.534
N 2.182 2.253 1.599
C -2.978 0.852 -1.589
H 3.672 3.498 0.966
H 3.398 -1.706 -0.206
H 2.954 -3.216 -0.991
C -1.672 -0.164 2.512
C 3.107 2.611 0.719
SMILES: CC[C@@H](c1cncnn1)c1cc(F)cc(N)c1OCO

20
C7H10N2O
C 0.010 0.477 0.725
H 0.632 2.446 -1.084
N -1.568 1.012 -0.534
H 0.498 2.447 -3.397
N 0.061 1.669 -2.923
H 0.732 1.224 1.058
H -0.146 -3.406 3.185
H -0.221 -0.472 -1.269
C -1.444 1.024 0.824
C 0.645 -3.196 2.466
C 0.639 1.482 -1.594
H -2.272 1.383 -1.150
C -0.221 0.519 -0.813
H 1.598 -3.221 2.991
C 0.259 -0.814 1.334
H 1.671 1.113 -1.601
C 0.434 -1.895 1.839
O -2.174 1.346 1.719
H 0.222 0.851 -3.497
H 0.646 -3.988 1.720
SMILES: CC#C[C@@H]1C(=O)N[C@H]1CN